Computed heats of reaction (gas phase, 298.15 K, ±1 kcal/mol):

reaction: type, reaction enthalpy (kcal/mol)
Cc1ccc(CC(=O)OC(=O)CC(C)C)cc1 + methane (C) = CC(=O)OC(=O)Cc1ccc(C)cc1 + isobutane (CC(C)C): exchange of groups with methane, 3.4
Cc1ccc(CC(=O)OC(=O)CC(C)C)cc1 + chlorine (ClCl) = Cc1ccc(CC(=O)OC(=O)C(Cl)C(C)C)cc1 + hydrogen chloride (Cl): chlorination of a saturated carbon, -25.2
Cc1ccc(CC(=O)OC(=O)CC(C)C)cc1 + methane (C) = ethane (CC) + CCCC(=O)OC(=O)Cc1ccc(C)cc1: exchange of groups with methane, 4.7
Cc1ccc(CC(=O)OC(=O)CC(C)C)cc1 + nitric acid (O[N+](=O)[O-]) = Cc1ccc(CC(=O)OC(=O)CC(C)C)c([N+](=O)[O-])c1 + water (O): nitration of the aromatic ring with nitric acid, -27.4
Cc1ccc(CC(=O)OC(=O)CC(C)C)cc1 + chlorine (ClCl) = Cc1ccc(CC(=O)OC(=O)CC(C)C)cc1Cl + hydrogen chloride (Cl): chlorination of the aromatic ring, -30.4
Cc1ccc(CC(=O)OC(=O)CC(C)C)cc1 + water (O) = CC(C)CC(=O)O + Cc1ccc(CC(=O)O)cc1: hydrolysis of the C(=O)-O bond, -7.9
Cc1ccc(CC(=O)OC(=O)CC(C)C)cc1 + chlorine (ClCl) = Cc1ccc(CC(=O)OC(=O)CC(C)C)c(Cl)c1 + hydrogen chloride (Cl): chlorination of the aromatic ring, -29.5
Cc1ccc(CC(=O)OC(=O)CC(C)C)cc1 + chlorine (ClCl) = Cc1ccc(CC(=O)OC(=O)CC(C)(C)Cl)cc1 + hydrogen chloride (Cl): chlorination of a saturated carbon, -30.3
Cc1ccc(CC(=O)OC(=O)CC(F)F)cc1 + chlorine (ClCl) = Cc1ccc(CC(=O)OC(=O)C(Cl)C(F)F)cc1 + hydrogen chloride (Cl): chlorination of a saturated carbon, -20.8
Cc1ccc(CC(=O)OC(=O)CC(F)F)cc1 + chlorine (ClCl) = Cc1ccc(C(Cl)C(=O)OC(=O)CC(F)F)cc1 + hydrogen chloride (Cl): chlorination of a saturated carbon, -23.6
Cc1ccc(CC(=O)OC(=O)CC(F)F)cc1 + chlorine (ClCl) = Cc1ccc(CC(=O)OC(=O)CC(F)F)c(Cl)c1 + hydrogen chloride (Cl): chlorination of the aromatic ring, -27.9
Cc1ccc(CC(=O)OC(=O)CC(F)F)cc1 + nitric acid (O[N+](=O)[O-]) = Cc1ccc(CC(=O)OC(=O)CC(F)F)cc1[N+](=O)[O-] + water (O): nitration of the aromatic ring with nitric acid, -27.2
Cc1ccc(CC(=O)OC(=O)CC(F)F)cc1 + methane (C) = CCc1ccc(C)cc1 + O=COC(=O)CC(F)F: exchange of groups with methane, 9.1
Cc1ccc(CC(=O)OC(=O)CC(F)F)cc1 + methane (C) = CC(=O)OC(=O)Cc1ccc(C)cc1 + CC(F)F: exchange of groups with methane, -0.6
Cc1ccc(CC(=O)OC(=O)CC(F)F)cc1 + chlorine (ClCl) = Cc1ccc(CC(=O)OC(=O)CC(F)F)cc1Cl + hydrogen chloride (Cl): chlorination of the aromatic ring, -29.9
Cc1ccc(CC(=O)OC(=O)CC(F)F)cc1 + nitric acid (O[N+](=O)[O-]) = Cc1ccc(CC(=O)OC(=O)CC(F)F)c([N+](=O)[O-])c1 + water (O): nitration of the aromatic ring with nitric acid, -27.3
Cc1ccc(CC(=O)OC(=O)CCCl)cc1 + methane (C) = CCC(=O)OC(=O)Cc1ccc(C)cc1 + chloromethane (CCl): exchange of groups with methane, 3.4
Cc1ccc(CC(=O)OC(=O)CCCl)cc1 + chlorine (ClCl) = Cc1ccc(CC(=O)OC(=O)C(Cl)CCl)cc1 + hydrogen chloride (Cl): chlorination of a saturated carbon, -23.2
Cc1ccc(CC(=O)OC(=O)CCCl)cc1 = C=CC(=O)OC(=O)Cc1ccc(C)cc1 + hydrogen chloride (Cl): loss of hydrogen chloride, 15.0
Cc1ccc(CC(=O)OC(=O)CCCl)cc1 + nitric acid (O[N+](=O)[O-]) = Cc1ccc(CC(=O)OC(=O)CCCl)cc1[N+](=O)[O-] + water (O): nitration of the aromatic ring with nitric acid, -26.6
Cc1ccc(CC(=O)OC(=O)CCCl)cc1 + water (O) = Cc1ccc(CC(=O)O)cc1 + O=C(O)CCCl: hydrolysis of the C(=O)-O bond, -8.1
Cc1ccc(CC(=O)OC(=O)CCCl)cc1 + chlorine (ClCl) = Cc1ccc(CC(=O)OC(=O)CCCl)c(Cl)c1 + hydrogen chloride (Cl): chlorination of the aromatic ring, -29.7
Cc1ccc(CC(=O)OC(=O)CCCl)cc1 + water (O) = Cc1ccc(CC(=O)OC(=O)CCO)cc1 + hydrogen chloride (Cl): exchange of chlorine for hydroxyl, 5.3
Cc1ccc(CC(=O)OC(=O)CCCl)cc1 + nitric acid (O[N+](=O)[O-]) = Cc1ccc(CC(=O)OC(=O)CCCl)c([N+](=O)[O-])c1 + water (O): nitration of the aromatic ring with nitric acid, -28.0